## Computed reaction enthalpies from bond strengths (isolated molecules, 298.15 K, bond dissociation enthalpies in kcal/mol, machine-learned potential, ±0.5 kcal/mol)

C=CC(F)SC=CCOC + F -> FF + C=CCSC=CCOC: ΔH 110.2 kcal/mol
  broken: F-C in C=CC(F)SC=CCOC 94.9, F-H in F 136.3
  formed: F-F in FF 38.3, C-H in C=CCSC=CCOC 82.7